# Computed electron affinities of radicals (gas phase, 298.15 K, ±0.5 kcal/mol)

radical: anion; electron affinity (kcal/mol)
CO[CH]C(=O)N(C)CC=O: CO[CH-]C(=O)N(C)CC=O; 36.1
COCC(=O)N(C)[CH]C=O: COCC(=O)N(C)[CH-]C=O; 50.5
CO[CH]C(=O)N(C)CCO: CO[CH-]C(=O)N(C)CCO; 37.4
COCC(=O)N(C)CC[O]: COCC(=O)N(C)CC[O-]; 54.7